## Computed bond dissociation enthalpy by substituent (isolated molecules, 298.15 K, from a machine-learned potential, ±2 kJ/mol)

substituent: molecule | product | bond dissociation enthalpy (kJ/mol)
nitro: NCCO[SiH2][N+](=O)[O-] | NCCO[SiH][N+](=O)[O-] + [H] | 369.2
silyl: NCCO[SiH2][SiH3] | NCCO[SiH][SiH3] + [H] | 374.5
H: NCCO[SiH3] | NCCO[SiH2] + [H] | 388.4
4-cyanophenyl: N#Cc1ccc([SiH2]OCCN)cc1 | N#Cc1ccc([SiH]OCCN)cc1 + [H] | 389.7
carboxymethyl: NCCO[SiH2]CC(=O)O | NCCO[SiH]CC(=O)O + [H] | 393.7
difluoromethyl: NCCO[SiH2]C(F)F | NCCO[SiH]C(F)F + [H] | 395.1
hydroxy: NCCO[SiH2]O | NCCO[SiH]O + [H] | 396.1
amino: NCCO[SiH2]N | NCCO[SiH]N + [H] | 397.3

cyclobutyl: OCc1cccc(CC2CCC2)c1 | OCc1c[c]ccc1 + [CH2]C1CCC1 | 428.2
ethyl: CCCc1cccc(CO)c1 | [CH2]CC + OCc1c[c]ccc1 | 429.6
carboxymethyl: O=C(O)CCc1cccc(CO)c1 | [CH2]CC(=O)O + OCc1c[c]ccc1 | 431.0
allyl: C=CCCc1cccc(CO)c1 | [CH2]CC=C + OCc1c[c]ccc1 | 431.1
H: Cc1cccc(CO)c1 | [CH3] + OCc1c[c]ccc1 | 431.2
propargyl: C#CCCc1cccc(CO)c1 | C#CC[CH2] + OCc1c[c]ccc1 | 433.3
benzyl: OCc1cccc(CCc2ccccc2)c1 | OCc1c[c]ccc1 + [CH2]Cc1ccccc1 | 441.4

dimethylamino: CN(C)c1cccc(CCCl)c1 | CN(C)c1[c]ccc(CCCl)c1 + [H] | 466.6
tert-butyl: CC(C)(C)c1cccc(CCCl)c1 | CC(C)(C)c1[c]ccc(CCCl)c1 + [H] | 467.2
acetyl: CC(=O)c1cccc(CCCl)c1 | CC(=O)c1[c]ccc(CCCl)c1 + [H] | 469.2
isopropyl: CC(C)c1cccc(CCCl)c1 | CC(C)c1[c]ccc(CCCl)c1 + [H] | 469.9
methylthio: CSc1cccc(CCCl)c1 | CSc1[c]ccc(CCCl)c1 + [H] | 470.6
methyl: Cc1cccc(CCCl)c1 | Cc1[c]ccc(CCCl)c1 + [H] | 472.2
methoxy: COc1cccc(CCCl)c1 | COc1[c]ccc(CCCl)c1 + [H] | 472.3
benzyl: ClCCc1cccc(Cc2ccccc2)c1 | ClCCc1cc[c]c(Cc2ccccc2)c1 + [H] | 472.5
H: ClCCc1ccccc1 | ClCCc1cc[c]cc1 + [H] | 472.8
hydroxymethyl: OCc1cccc(CCCl)c1 | OCc1[c]ccc(CCCl)c1 + [H] | 472.9
mercapto: Sc1cccc(CCCl)c1 | Sc1[c]ccc(CCCl)c1 + [H] | 473.5
acetamido: CC(=O)Nc1cccc(CCCl)c1 | CC(=O)Nc1[c]ccc(CCCl)c1 + [H] | 473.8
hydroxy: Oc1cccc(CCCl)c1 | Oc1[c]ccc(CCCl)c1 + [H] | 475.3
formyl: O=Cc1cccc(CCCl)c1 | O=Cc1[c]ccc(CCCl)c1 + [H] | 475.3
carboxy: O=C(O)c1cccc(CCCl)c1 | O=C(O)c1[c]ccc(CCCl)c1 + [H] | 477.8
acetoxy: CC(=O)Oc1cccc(CCCl)c1 | CC(=O)Oc1[c]ccc(CCCl)c1 + [H] | 478.3
bromo: ClCCc1cccc(Br)c1 | ClCCc1cc[c]c(Br)c1 + [H] | 478.6
trifluoromethyl: FC(F)(F)c1cccc(CCCl)c1 | FC(F)(F)c1[c]ccc(CCCl)c1 + [H] | 479.2
chloro: ClCCc1cccc(Cl)c1 | ClCCc1cc[c]c(Cl)c1 + [H] | 480.4
fluoro: Fc1cccc(CCCl)c1 | Fc1[c]ccc(CCCl)c1 + [H] | 483.5